Calculated isomers (isolated molecules, 298.15 K):

C7H13NO (±0.8 kJ/mol):

| isomer | ΔH relative to the lowest isomer listed (kJ/mol) |
| --- | --- |
| C=CC/C(=N\O)C(C)C | 0.0 |
| C=CC/C(=N/O)C(C)C | 3.7 |

C13H10F4N2O3 (±4 kJ/mol):

| isomer | ΔH relative to the lowest isomer listed (kJ/mol) |
| --- | --- |
| CO[C@](F)(C(=O)c1cc[nH]c1)c1cc(OC(F)(F)F)ccn1 | 66.6 |
| Nc1cc([C@H](O)c2c(O)ccc(F)c2OC(F)(F)F)ccn1 | 0.0 |

C8H16FN3 (±0.9 kJ/mol):

| isomer | ΔH relative to the lowest isomer listed (kJ/mol) |
| --- | --- |
| C=CN1C[C@H](NC)[C@@H](F)CCN1 | 1.9 |
| C=CN1C[C@H](NC)[C@H](F)CCN1 | 0.0 |

C11H13NO2 (±1 kJ/mol):

| isomer | ΔH relative to the lowest isomer listed (kJ/mol) |
| --- | --- |
| O=C(O)C/N=C\CCc1ccccc1 | 5.3 |
| O=C(O)C/N=C/CCc1ccccc1 | 0.0 |

C11H13FO (±1 kJ/mol):

| isomer | ΔH relative to the lowest isomer listed (kJ/mol) |
| --- | --- |
| OC[C@H]1CC[C@H]1c1ccc(F)cc1 | 2.3 |
| OC[C@H]1CC[C@@H]1c1ccc(F)cc1 | 0.0 |

C13H15ClN2O3 (±1.2 kJ/mol):

| isomer | ΔH relative to the lowest isomer listed (kJ/mol) |
| --- | --- |
| Nc1ccnc2c1C[C@](Cl)(C(=O)[C@H]1COCO1)CC2 | 2.3 |
| Nc1ccnc2c1C[C@](Cl)(C(=O)[C@@H]1COCO1)CC2 | 0.0 |